Bonds broken and formed, calculated (isolated molecules, 298.15 K, bond dissociation enthalpies in kJ/mol, ±2 kJ/mol)

O=C1CCC(S)CC1C(F)(F)F + hydrogen ([H][H]) -> O=C1CCC(S)CC1 + fluoroform (FC(F)F): ΔH -24.5 kJ/mol
  broken: C-C in O=C1CCC(S)CC1C(F)(F)F 369.7, H-H in hydrogen ([H][H]) 435.4
  formed: C-H in O=C1CCC(S)CC1 383.5, C-H in fluoroform (FC(F)F) 446.1

O=C1CCC(S)CC1Cc1ccccc1 + hydrogen ([H][H]) -> benzene (c1ccccc1) + CC1CC(S)CCC1=O: ΔH -29.1 kJ/mol
  broken: C-C in O=C1CCC(S)CC1Cc1ccccc1 433.6, H-H in hydrogen ([H][H]) 435.4
  formed: C-H in benzene (c1ccccc1) 471.0, C-H in CC1CC(S)CCC1=O 427.1

O=C1CCC([N+](=O)[O-])CC1Br + chlorine (ClCl) -> O=C1CCC([N+](=O)[O-])C(Cl)C1Br + hydrogen chloride (Cl): ΔH -107.8 kJ/mol
  broken: C-H in O=C1CCC([N+](=O)[O-])CC1Br 406.3, Cl-Cl in chlorine (ClCl) 242.0
  formed: C-Cl in O=C1CCC([N+](=O)[O-])C(Cl)C1Br 325.0, H-Cl in hydrogen chloride (Cl) 431.1